**Computed tautomers (isolated molecules, 298.15 K, ±1 to 4 kJ/mol)**

tautomer A: tautomer B, ΔH (A to B) (kJ/mol), ΔG (A to B) (kJ/mol), B at equilibrium (%)
CSC=C(O)C=CCBr: CSCC(=O)C=CCBr, -17, -18, >99
N=C(O)c1nccc(O)n1: NC(=O)c1nccc(O)n1, -48, -50, >99
NC(=O)c1nccc(=O)[nH]1: NC(=O)c1nccc(O)n1, 25, 24, <1
NC(=O)c1nc(=O)cc[nH]1: NC(=O)c1nccc(O)n1, -1, -1, 63
N=C(O)c1nc(=O)cc[nH]1: NC(=O)c1nccc(O)n1, -49, -51, >99
C=C(C)C=C(O)SC: C=C(C)CC(=O)SC, -70, -72, >99
CC(C)(C)C=C(O)Nc1cccc(Br)c1: CC(C)(C)CC(=O)Nc1cccc(Br)c1, -104, -104, >99
CC(C)(C)CC(O)=Nc1cccc(Br)c1: CC(C)(C)CC(=O)Nc1cccc(Br)c1, -47, -47, >99
C=C(O)OCC(O)C(O)C(=C)C: C=C(C)C(O)C(O)COC(C)=O, -111, -109, >99
Cc1nc2cc(Br)ccc2[nH]1: Cc1nc2ccc(Br)cc2[nH]1, 0, 0, 52
C=C1Nc2ccc(Br)cc2N1: Cc1nc2ccc(Br)cc2[nH]1, -87, -86, >99
N=C(S)NS: NC(=S)NS, -56, -55, >99
NC(S)=NS: NC(=S)NS, -42, -41, >99
CC1C=C(O)N(Cl)C1: CC1CC(=O)N(Cl)C1, -90, -90, >99
OC=C1CCC(c2ccco2)C1: O=CC1CCC(c2ccco2)C1, -30, -28, >99
CSC=C(O)ON=CB(O)O: CSCC(=O)ON=CB(O)O, -74, -75, >99
C#CC(C)C(O)=NC(COCO)OC(S)(Cl)n1nnnc1F: C#CC(C)C(=O)NC(COCO)OC(S)(Cl)n1nnnc1F, -72, -71, >99
C#CC(C)=C(O)NC(COCO)OC(S)(Cl)n1nnnc1F: C#CC(C)C(=O)NC(COCO)OC(S)(Cl)n1nnnc1F, -87, -85, >99